## Deprotonation enthalpies (computed, gas phase, 298.15 K, from a machine-learned potential, ±0.5 kcal/mol)

### C#CN1CCC(F)CC1

ion formed: atom | deprotonation enthalpy (kcal/mol)
[C-]#CN1CCC(F)CC1: C | 378.0

### OCC1CCCCCS1

[O-]CC1CCCCCS1: O | 371.1